Bonds broken and formed, computed (isolated molecules, 298.15 K, bond dissociation enthalpies in kJ/mol, ±3 kJ/mol)

FC(F)(F)c1c[nH]c2cc(S)ccc12 + Br → Sc1ccc2c(Br)c[nH]c2c1 + FC(F)F; broken C-C in FC(F)(F)c1c[nH]c2cc(S)ccc12 498, Br-H in Br 365; formed C-Br in Sc1ccc2c(Br)c[nH]c2c1 367, C-H in FC(F)F 446; ΔH 863 - 813 = 50 kJ/mol